**Calculated effects of one substituent (gas phase, 298.15 K, ±2 kJ/mol)**

**Bond dissociation enthalpy**

| substituent | molecule | product | bond dissociation enthalpy (kJ/mol) |
| --- | --- | --- | --- |
| 2-furyl | COC(O)(Cl)Cc1ccco1 | COC(O)(Cl)[CH]c1ccco1 + [H] | 365 |
| ethynyl | C#CCC(O)(Cl)OC | C#C[CH]C(O)(Cl)OC + [H] | 382 |
| trimethylsilyl | COC(O)(Cl)C[Si](C)(C)C | COC(O)(Cl)[CH][Si](C)(C)C + [H] | 412 |
| fluoro | COC(O)(Cl)CF | COC(O)(Cl)[CH]F + [H] | 424 |
| H | COC(C)(O)Cl | [CH2]C(O)(Cl)OC + [H] | 432 |

**Deprotonation enthalpy**

| substituent | molecule | product | deprotonation enthalpy (kJ/mol) |
| --- | --- | --- | --- |
| nitro | CC(=O)CC(CO)[N+](=O)[O-] | CC(=O)CC(C[O-])[N+](=O)[O-] | 1477 |
| 4-cyanophenyl | CC(=O)CC(CO)c1ccc(C#N)cc1 | CC(=O)CC(C[O-])c1ccc(C#N)cc1 | 1489 |
| hydroxy | CC(=O)CC(O)CO | CC(=O)CC(O)C[O-] | 1501 |
| methoxycarbonyl | COC(=O)C(CO)CC(C)=O | COC(=O)C(C[O-])CC(C)=O | 1522 |
| methoxy | COC(CO)CC(C)=O | COC(C[O-])CC(C)=O | 1537 |